## Deprotonation enthalpy by substituent (computed, isolated molecules, 298.15 K, machine-learned potential, ±0.02 eV)

substituent,molecule,product,deprotonation enthalpy (eV)
methylsulfonyl,CC(C)CNC(=O)NCS(C)(=O)=O,CC(C)CNC(=O)[N-]CS(C)(=O)=O,14.857
carbamoyl,CC(C)CNC(=O)NCC(N)=O,CC(C)CNC(=O)[N-]CC(N)=O,15.097
mercapto,CC(C)CNC(=O)NCS,CC(C)CNC(=O)[N-]CS,15.227
methylthio,CSCNC(=O)NCC(C)C,CSC[N-]C(=O)NCC(C)C,15.304
acetoxy,CC(=O)OCNC(=O)NCC(C)C,CC(=O)OC[N-]C(=O)NCC(C)C,15.337
ethynyl,C#CCNC(=O)NCC(C)C,C#CC[N-]C(=O)NCC(C)C,15.360
phenyl,CC(C)CNC(=O)NCc1ccccc1,CC(C)CNC(=O)[N-]Cc1ccccc1,15.414
amino,CC(C)CNC(=O)NCN,CC(C)CNC(=O)[N-]CN,15.446
methoxy,COCNC(=O)NCC(C)C,COC[N-]C(=O)NCC(C)C,15.455
benzyl,CC(C)CNC(=O)NCCc1ccccc1,CC(C)CNC(=O)[N-]CCc1ccccc1,15.475
vinyl,C=CCNC(=O)NCC(C)C,C=CC[N-]C(=O)NCC(C)C,15.512
H,CNC(=O)NCC(C)C,C[N-]C(=O)NCC(C)C,15.651